## Conformers (calculated, isolated molecules, atoms numbered as in the SMILES, hydrogens last, ±0.4 kJ/mol)

### COC(=O)[C@H]1CCC[C@@H](S(C)(=O)=O)N1

conformer	shape	ΔE (kJ/mol)
1	C1-O2-C3-O4 1°; O2-C3-C5-C6 83°; C8-C9-S10-C11 -173°; C3 on C5 equatorial; S10 on C9 equatorial	0.00
2	C1-O2-C3-O4 -1°; O2-C3-C5-C6 -168°; C8-C9-S10-C11 59°; C3 on C5 equatorial; S10 on C9 equatorial	0.29
3	C1-O2-C3-O4 0°; O2-C3-C5-C6 34°; C8-C9-S10-C11 171°; C3 on C5 equatorial; S10 on C9 equatorial	14.46
4	C1-O2-C3-O4 -2°; O2-C3-C5-C6 -164°; C8-C9-S10-C11 172°; C3 on C5 equatorial; S10 on C9 equatorial	17.31

### COC(=O)[C@H]1CCC[C@@H]([N+](=O)[O-])N1

conformer	shape	ΔE (kJ/mol)
1	C1-O2-C3-O4 1°; O2-C3-C5-C6 86°; C8-C9-N10-O11 87°; C3 on C5 equatorial; N10 on C9 equatorial	0.00
2	C1-O2-C3-O4 -2°; O2-C3-C5-C6 -166°; C8-C9-N10-O11 164°; C3 on C5 equatorial; N10 on C9 equatorial	0.92
3	C1-O2-C3-O4 -1°; O2-C3-C5-C6 37°; C8-C9-N10-O11 160°; C3 on C5 equatorial; N10 on C9 equatorial	1.00
4	C1-O2-C3-O4 1°; O2-C3-C5-C6 -92°; C8-C9-N10-O11 87°; C3 on C5 equatorial; N10 on C9 equatorial	3.10

### COC(=O)[C@H]1CCC[C@@H](c2ccccc2)N1

conformer	shape	ΔE (kJ/mol)
1	C1-O2-C3-O4 -1°; O2-C3-C5-C6 38°; C8-C9-C10-C11 -102°; C3 on C5 equatorial; C10 on C9 equatorial	0.00
2	C1-O2-C3-O4 -1°; O2-C3-C5-C6 -169°; C8-C9-C10-C11 -100°; C3 on C5 equatorial; C10 on C9 equatorial	0.97
3	C1-O2-C3-O4 -2°; O2-C3-C5-C6 -167°; C8-C9-C10-C11 -91°; C3 on C5 equatorial; C10 on C9 equatorial	1.26
4	C1-O2-C3-O4 1°; O2-C3-C5-C6 85°; C8-C9-C10-C11 -2°; C3 on C5 equatorial; C10 on C9 equatorial	7.57
5	C1-O2-C3-O4 1°; O2-C3-C5-C6 88°; C8-C9-C10-C11 -117°; C3 on C5 equatorial; C10 on C9 equatorial	8.38

### COC(=O)[C@H]1CCCCN1

conformer	shape	ΔE (kJ/mol)
1	C1-O2-C3-O4 0°; O2-C3-C5-C6 36°; C3 on C5 equatorial	0.00
2	C1-O2-C3-O4 1°; O2-C3-C5-C6 85°; C3 on C5 equatorial	1.20
3	C1-O2-C3-O4 1°; O2-C3-C5-C6 -87°; C3 on C5 equatorial	5.49
4	C1-O2-C3-O4 0°; O2-C3-C5-C6 56°	19.59
5	C1-O2-C3-O4 0°; O2-C3-C5-C6 57°	22.01

### CO[C@H]1CCC[C@@H](C(C)=O)N1

conformer	shape	ΔE (kJ/mol)
1	C1-O2-C3-C4 168°; C6-C7-C8-C9 -127°; O2 on C3 equatorial; C8 on C7 equatorial	0.00
2	C1-O2-C3-C4 -57°; C6-C7-C8-C9 -43°; O2 on C3 equatorial; C8 on C7 equatorial	3.43
3	C1-O2-C3-C4 78°; C6-C7-C8-C9 -42°; O2 on C3 equatorial; C8 on C7 equatorial	6.00
4	C1-O2-C3-C4 -55°; C6-C7-C8-C9 57°; O2 on C3 equatorial; C8 on C7 equatorial	6.71
5	C1-O2-C3-C4 -54°; C6-C7-C8-C9 162°; O2 on C3 equatorial; C8 on C7 equatorial	7.42

### CO[C@H]1CCC[C@H](C(C)C)N1

conformer	shape	ΔE (kJ/mol)
1	C1-O2-C3-C4 176°; C6-C7-C8-C9 -180°; O2 on C3 axial; C8 on C7 equatorial	0.00
2	C1-O2-C3-C4 72°; C6-C7-C8-C9 -178°; O2 on C3 axial; C8 on C7 equatorial	4.55
3	C1-O2-C3-C4 175°; C6-C7-C8-C9 -69°; O2 on C3 axial; C8 on C7 equatorial	7.61
4	C1-O2-C3-C4 73°; C6-C7-C8-C9 172°; O2 on C3 axial; C8 on C7 equatorial	22.37
5	C1-O2-C3-C4 -45°; C6-C7-C8-C9 59°; O2 on C3 axial; C8 on C7 equatorial	25.88